**Conformers, computed (gas phase, atoms numbered as in the SMILES, hydrogens last, machine-learned potential, ±0.4 kJ/mol)**

ONc1ccc2cnccc2c1

{"conformer": "1", "shape": "H13-O1-N2-C3 -121°; O1-N2-C3-C4 -163°", "relative_energy_kj_per_mol": 0.0}
{"conformer": "2", "shape": "H13-O1-N2-C3 -125°; O1-N2-C3-C4 37°", "relative_energy_kj_per_mol": 3.4}

ONc1ccc2cncnc2n1

{"conformer": "1", "shape": "H13-O1-N2-C3 7°; O1-N2-C3-C4 170°; hydrogen bond O1-H···N12 1.90 Å", "relative_energy_kj_per_mol": 0.0}
{"conformer": "2", "shape": "H13-O1-N2-C3 -126°; O1-N2-C3-C4 32°", "relative_energy_kj_per_mol": 2.2}
{"conformer": "3", "shape": "H13-O1-N2-C3 -65°; O1-N2-C3-C4 -30°", "relative_energy_kj_per_mol": 13.2}

18
ONc1ccc2cncnc2n1 conformer 1, 0.0 kJ/mol
O 0.0352 -0.9763 3.5250
N 1.1130 -0.8490 2.6389
C 0.7731 -0.4179 1.3817
C 1.8175 -0.0467 0.4775
C 1.4634 0.3173 -0.7807
C 0.0865 0.3085 -1.1391
C -0.4077 0.6691 -2.4007
N -1.6935 0.6633 -2.6910
C -2.5123 0.2811 -1.6847
N -2.1835 -0.0845 -0.4632
C -0.8657 -0.0742 -0.1717
N -0.5063 -0.4323 1.0885
H -0.7300 -0.8224 2.9356
H 1.8487 -0.3297 3.0940
H 2.8468 -0.0695 0.8054
H 2.2059 0.6127 -1.5098
H 0.2772 0.9726 -3.1856
H -3.5682 0.2778 -1.9201

18
ONc1ccc2cncnc2n1 conformer 2, 2.2 kJ/mol
O 2.7791 0.1174 2.5523
N 1.7440 -0.7728 2.1887
C 0.9811 -0.3231 1.1159
C 1.5800 0.4642 0.0913
C 0.8085 0.7980 -0.9800
C -0.5328 0.3481 -1.0268
C -1.4282 0.6206 -2.0764
N -2.6704 0.1911 -2.0799
C -3.0360 -0.5371 -0.9937
N -2.3072 -0.8639 0.0483
C -1.0259 -0.4223 0.0476
N -0.2624 -0.7414 1.1188
H 3.5652 -0.4335 2.5264
H 1.1558 -0.9425 2.9947
H 2.6051 0.7814 0.1879
H 1.2036 1.3979 -1.7893
H -1.1002 1.2064 -2.9290
H -4.0592 -0.8885 -0.9969

18
ONc1ccc2cncnc2n1 conformer 3, 13.2 kJ/mol
O 1.0781 3.3055 -1.6248
N 0.5839 2.8489 -0.3962
C 0.2838 1.5023 -0.3124
C -0.1316 0.7977 -1.4808
C -0.4959 -0.5061 -1.3348
C -0.4533 -1.0908 -0.0460
C -0.8058 -2.4224 0.2360
N -0.7489 -2.9316 1.4465
C -0.3234 -2.0801 2.4146
N 0.0332 -0.8225 2.2916
C -0.0278 -0.2998 1.0430
N 0.3524 0.9910 0.8956
H 1.9350 2.8793 -1.7538
H 1.1266 3.1877 0.3864
H -0.1628 1.3083 -2.4297
H -0.8252 -1.0932 -2.1819
H -1.1421 -3.0741 -0.5639
H -0.2759 -2.5001 3.4106